**Bonds broken and formed (calculated, gas phase, 298.15 K, bond dissociation enthalpies in kJ/mol, machine-learned potential, ±3 kJ/mol)**

COC(=O)CNS(=O)(=O)CC(=O)OC + CCl → C + COC(=O)CNS(=O)(=O)C(Cl)C(=O)OC: ΔH 15 kJ/mol
  broken: H-C in COC(=O)CNS(=O)(=O)CC(=O)OC 413, C-Cl in CCl 350
  formed: H-C in C 438, C-Cl in COC(=O)CNS(=O)(=O)C(Cl)C(=O)OC 310

COC(=O)CNS(=O)(=O)CC(C)(C)C + CCl → C + COC(=O)CNS(=O)(=O)CC(C)(C)CCl: ΔH -22 kJ/mol
  broken: H-C in COC(=O)CNS(=O)(=O)CC(C)(C)C 430, C-Cl in CCl 350
  formed: H-C in C 438, C-Cl in COC(=O)CNS(=O)(=O)CC(C)(C)CCl 364

COC(=O)CNS(=O)(=O)CC=O + OO → COC(=O)CNO + O=CCS(=O)(=O)O: ΔH -116 kJ/mol
  broken: N-S in COC(=O)CNS(=O)(=O)CC=O 323, O-O in OO 210
  formed: N-O in COC(=O)CNO 262, S-O in O=CCS(=O)(=O)O 387

COC(=O)CNS(=O)(=O)CCc1ccccc1 + C → COC(C)=O + CNS(=O)(=O)CCc1ccccc1: ΔH 16 kJ/mol
  broken: C-C in COC(=O)CNS(=O)(=O)CCc1ccccc1 363, C-H in C 438
  formed: C-C in COC(C)=O 395, C-H in CNS(=O)(=O)CCc1ccccc1 390